## Computed isomers (isolated molecules, 298.15 K, ±0.2 kcal/mol)

### C10H17F3NO3P

isomer: enthalpy above the lowest of these (kcal/mol)
CP(C)[C@H]1C[C@H](OC(F)(F)F)[C@H](NO)C[C@H]1C=O: 0.0
CP(C)[C@H]1C[C@H](OC(F)(F)F)[C@H](NO)C[C@@H]1C=O: 0.0
CP(C)[C@H]1C[C@H](OC(F)(F)F)[C@@H](NO)C[C@H]1C=O: 0.8
CP(C)[C@H]1C[C@H](OC(F)(F)F)[C@@H](NO)C[C@@H]1C=O: 0.9

### C13H14O2S

C[S@](=O)[C@@H]1C=C[C@H](Oc2ccccc2)C=C1: 0.0
C[S@](=O)[C@@H]1C=C[C@@H](Oc2ccccc2)C=C1: 0.2

### C11H18O

C1CC[C@]23CCO[C@H]2CC[C@@H]3C1: 0.0
C1CC[C@]23CCO[C@H]2CC[C@H]3C1: 1.4
C1CC[C@]23CCO[C@@H]2CC[C@@H]3C1: 12.2
C1CC[C@]23CCO[C@@H]2CC[C@H]3C1: 37.8

### C10H16BrNOS2

CC(=O)N[C@H]1S[C@H](Br)[C@@]2(C)SCCC[C@H]12: 0.0
CC(=O)N[C@H]1S[C@H](Br)[C@@]2(C)SCCC[C@@H]12: 0.5
CC(=O)N[C@H]1S[C@H](Br)[C@]2(C)SCCC[C@@H]12: 1.9
CC(=O)N[C@H]1S[C@@H](Br)[C@]2(C)SCCC[C@H]12: 1.9

### C6H8N2O4

NC(=O)[C@H]1C(=O)NC(=O)[C@@H]1CO: 0.0
NC(=O)[C@H]1C(=O)NC(=O)[C@H]1CO: 1.8

### C10H16

C#CC[C@H]1CC[C@H](CC)C1: 0.0
C#CC[C@H]1CC[C@@H](CC)C1: 0.1

### C6H11N

C=C(C)C/C=C\N: 0.0
C=C(C)C/C=C/N: 0.8

### C11H11ClO3

O=C(/C=C/[C@H](O)CCl)Oc1ccccc1: 0.0
O=C(/C=C\[C@H](O)CCl)Oc1ccccc1: 0.6